Geometry, computed (isolated molecules, Å, at the energy minimum):

COC(=O)COC(=O)[C@H](O)SC, C6H10O5S:

Rotational constants (GHz): 1.552, 0.462, 0.415

22
COC(=O)COC(=O)[C@H](O)SC
O -0.11 1.61 0.56
O -0.09 -1.25 2.71
C 0.45 -2.58 2.73
C 0.22 -0.54 1.62
H 0.06 -3.15 1.89
S 1.27 1.55 -2.32
O 0.90 -0.94 0.71
C -0.39 2.04 -1.76
C 0.97 -0.20 -2.64
O -1.60 0.36 -0.57
H 0.12 -3.01 3.67
H 1.53 -2.55 2.67
H 1.88 -0.57 -3.12
H -0.28 3.09 -1.49
C -0.78 1.24 -0.53
H 0.14 -0.32 -3.33
H 0.04 1.37 2.55
H 0.80 -0.75 -1.72
O -1.38 1.90 -2.73
C -0.40 0.84 1.72
H -1.89 1.12 -2.48
H -1.47 0.73 1.87

CO[C@H](O)C(=O)OCBr, C4H7BrO4:

Rotational constants (GHz): 2.274, 0.577, 0.525

16
CO[C@H](O)C(=O)OCBr
O -1.36 0.37 0.89
Br -0.06 3.12 -0.74
H 1.16 -1.52 1.21
O -0.69 -2.20 0.72
C -0.19 0.11 0.78
C 0.34 -1.30 0.52
H -0.37 -0.08 -1.77
H -1.51 -1.71 0.71
H -0.48 2.44 1.61
H 1.26 2.90 1.35
H -0.82 -1.80 -1.80
O 0.81 1.01 0.84
H 0.58 -1.23 -2.73
C 0.01 -1.10 -1.81
O 0.92 -1.37 -0.75
C 0.40 2.35 0.98

CO[C@H](O)C(=O)OCC#N, C5H7NO4:

Rotational constants (GHz): 3.285, 0.677, 0.615

17
CO[C@H](O)C(=O)OCC#N
H 2.37 -1.73 0.12
O -1.24 0.20 1.15
H -1.98 2.11 1.44
H -0.74 1.43 -0.42
C 2.57 -0.70 -0.16
O 1.39 0.09 -0.01
H -1.91 -0.97 -1.16
C -2.27 1.07 1.60
C 3.07 -0.67 -1.54
O -1.99 -0.01 -1.05
H -3.20 0.87 1.08
H -2.39 0.88 2.66
C -0.96 0.38 -0.21
C 0.27 -0.49 -0.45
N 3.48 -0.62 -2.61
H 3.31 -0.27 0.51
O 0.22 -1.58 -0.96

CO[C@H](O)C(=O)OCC(C)C, C7H14O4:

Rotational constants (GHz): 2.039, 0.583, 0.500

25
CO[C@H](O)C(=O)OCC(C)C
O -3.12 -1.65 0.36
H 1.27 0.24 -1.34
O -1.66 0.40 1.28
H 1.97 -0.11 1.67
H 2.02 1.82 -1.55
H 2.22 3.41 0.44
O -1.53 -1.34 -1.31
H -1.56 -3.32 -1.94
H 3.07 2.17 1.35
C 1.23 1.49 0.43
H -3.10 -2.44 -2.11
H 1.62 2.92 2.02
O 0.25 -0.72 0.83
H -1.37 -2.62 0.28
H 0.25 1.91 0.20
C -1.77 -1.64 0.03
H -1.73 -2.07 -3.19
H 2.86 0.56 -0.65
C 2.08 2.56 1.10
C -2.01 -2.35 -2.18
C 1.88 0.99 -0.86
H -3.35 -0.74 0.59
H 0.52 0.70 2.32
C 1.02 0.35 1.41
C -1.06 -0.53 0.80